## Conformers (calculated, gas phase, atoms numbered as in the SMILES, hydrogens last, machine-learned potential, ±0.004 eV)

### COCc1cc(C=O)on1

conformer: shape | energy above the lowest (eV)
1: C1-O2-C3-C4 -71°; O2-C3-C4-C5 -54°; C5-C6-C7-O8 0° | 0.000
2: C1-O2-C3-C4 -180°; O2-C3-C4-C5 0°; C5-C6-C7-O8 0° | 0.029
3: C1-O2-C3-C4 72°; O2-C3-C4-C5 52°; C5-C6-C7-O8 -180° | 0.053
4: C1-O2-C3-C4 180°; O2-C3-C4-C5 0°; C5-C6-C7-O8 -180° | 0.078
5: C1-O2-C3-C4 -70°; O2-C3-C4-C5 83°; C5-C6-C7-O8 -1° | 0.083

### CC#CC[C@@H](C#N)N=O

1: C3-C4-C5-C6 177°; C4-C5-N8-O9 113° | 0.000
2: C3-C4-C5-C6 177°; C4-C5-N8-O9 114° | 0.001
3: C3-C4-C5-C6 64°; C4-C5-N8-O9 5° | 0.023
4: C3-C4-C5-C6 -57°; C4-C5-N8-O9 71° | 0.049

### C=C(Br)N1CC[C@@](OC(F)(F)F)(B(O)O)OC1

1: C1-C2-N4-C5 7°; C6-C7-O8-C9 179°; C7-O8-C9-F10 81°; C6-C7-B13-O14 116°; C7-B13-O14-H24 5°; hydrogen bond O14-H···O16 2.18 Å | 0.000
2: C1-C2-N4-C5 125°; C6-C7-O8-C9 -176°; C7-O8-C9-F10 -156°; C6-C7-B13-O14 106°; C7-B13-O14-H24 7°; hydrogen bond O14-H···O16 2.21 Å | 0.109
3: C1-C2-N4-C5 129°; C6-C7-O8-C9 168°; C7-O8-C9-F10 61°; C6-C7-B13-O14 133°; C7-B13-O14-H24 1°; hydrogen bond O14-H···O16 2.19 Å | 0.176
4: C1-C2-N4-C5 132°; C6-C7-O8-C9 -177°; C7-O8-C9-F10 -36°; C6-C7-B13-O14 108°; C7-B13-O14-H24 9°; hydrogen bond O14-H···O16 2.20 Å | 0.280
5: C1-C2-N4-C5 122°; C6-C7-O8-C9 -86°; C7-O8-C9-F10 46°; C6-C7-B13-O14 -141°; C7-B13-O14-H24 -176° | 0.514

### N[C@@H]1CC[C@@H](Br)C1

1: H8-N1-C2-C3 177° | 0.000
2: H8-N1-C2-C3 -63° | 0.029
3: H8-N1-C2-C3 55° | 0.081
4: H8-N1-C2-C3 176° | 0.085